# Geometry, calculated (gas phase, Å, at the energy minimum)

## C=C/C=C(/C(=O)c1ccncc1)c1cccs1, C14H11NOS

Rotational constants (GHz): 0.631, 0.334, 0.247

28
C14H11NOS
C 0.348 -4.598 1.151
C -0.153 -3.413 0.772
C 0.540 -2.172 1.042
C 0.168 -0.930 0.653
C 1.016 0.199 1.162
O 1.607 0.104 2.221
C 1.157 1.454 0.355
C 1.439 2.643 1.020
C 1.612 3.801 0.276
N 1.548 3.841 -1.059
C 1.301 2.690 -1.687
C 1.088 1.481 -1.035
C -0.995 -0.618 -0.183
C -1.905 0.391 0.012
C -2.875 0.478 -1.020
C -2.680 -0.458 -1.996
S -1.326 -1.447 -1.660
H -0.187 -5.518 0.970
H 1.305 -4.664 1.651
H -1.111 -3.371 0.272
H 1.437 -2.238 1.648
H 1.522 2.652 2.097
H 1.816 4.742 0.769
H 1.264 2.737 -2.768
H 0.880 0.589 -1.609
H -1.872 1.050 0.867
H -3.677 1.198 -1.037
H -3.265 -0.624 -2.885

## C=C/C=C(\C(=O)c1ccncc1)c1cccs1, C14H11NOS

Rotational constants (GHz): 0.495, 0.367, 0.253

28
C14H11NOS
C -2.139 -1.211 3.777
C -1.246 -0.693 2.922
C -1.642 -0.116 1.654
C -0.811 0.400 0.723
C 0.671 0.443 0.965
O 1.141 1.021 1.923
C 1.562 -0.273 -0.003
C 1.081 -1.223 -0.898
C 1.989 -1.875 -1.726
N 3.301 -1.633 -1.722
C 3.749 -0.717 -0.857
C 2.930 -0.020 0.020
C -1.270 0.930 -0.555
C -0.617 1.828 -1.365
C -1.345 2.148 -2.541
C -2.535 1.482 -2.612
S -2.776 0.463 -1.258
H -3.196 -1.214 3.548
H -1.830 -1.638 4.719
H -0.195 -0.689 3.179
H -2.707 -0.120 1.440
H 0.028 -1.459 -0.954
H 1.645 -2.623 -2.428
H 4.816 -0.538 -0.867
H 3.334 0.704 0.713
H 0.345 2.250 -1.117
H -1.002 2.839 -3.295
H -3.281 1.535 -3.387

## C=C/C=C(/C(C)=O)C(=O)B(O)O, C7H9BO4

Rotational constants (GHz): 1.081, 0.741, 0.470

21
C7H9BO4
C -0.787 -0.052 -3.364
C -0.811 0.337 -2.081
C -0.132 -0.444 -1.067
C -0.034 -0.194 0.262
C 0.797 -1.096 1.097
C 1.180 -2.455 0.564
O 1.172 -0.773 2.215
C -0.718 1.004 0.866
O -1.833 1.292 0.440
B -0.101 2.058 1.953
O -0.764 3.235 2.010
O 0.968 1.847 2.732
H -1.282 0.520 -4.134
H -0.276 -0.957 -3.666
H -1.342 1.228 -1.788
H 0.398 -1.307 -1.455
H 1.625 -3.020 1.376
H 0.318 -2.986 0.166
H 1.913 -2.352 -0.236
H -1.534 3.195 1.435
H 1.244 0.919 2.676